Calculated positions (Å), relaxed molecules. Atoms in the order of the SMILES, hydrogens last

## CC#CC/N=C/CF

| atom | x (Å) | y (Å) | z (Å) |
| --- | --- | --- | --- |
| C1 | -0.309 | 2.742 | -2.376 |
| C2 | -0.586 | 1.513 | -1.639 |
| C3 | -0.808 | 0.494 | -1.034 |
| C4 | -1.075 | -0.730 | -0.279 |
| N5 | 0.164 | -1.279 | 0.268 |
| C6 | 0.263 | -1.293 | 1.529 |
| C7 | 1.512 | -1.790 | 2.180 |
| F8 | 1.177 | -2.553 | 3.289 |
| H9 | 0.761 | 2.857 | -2.537 |
| H10 | -0.799 | 2.727 | -3.348 |
| H11 | -0.667 | 3.610 | -1.826 |
| H12 | -1.496 | -1.480 | -0.948 |
| H13 | -1.810 | -0.526 | 0.506 |
| H14 | -0.528 | -0.937 | 2.198 |
| H15 | 2.084 | -2.400 | 1.488 |
| H16 | 2.120 | -0.954 | 2.530 |

## C#CCC1=CC(=O)C=CC1=O

| atom | x (Å) | y (Å) | z (Å) |
| --- | --- | --- | --- |
| C1 | -1.293 | 2.318 | -2.470 |
| C2 | -1.399 | 1.748 | -1.414 |
| C3 | -1.508 | 1.046 | -0.142 |
| C4 | -0.349 | 0.133 | 0.149 |
| C5 | 0.707 | -0.045 | -0.659 |
| C6 | 1.811 | -0.959 | -0.307 |
| O7 | 2.766 | -1.111 | -1.050 |
| C8 | 1.723 | -1.689 | 0.975 |
| C9 | 0.674 | -1.521 | 1.791 |
| C10 | -0.429 | -0.603 | 1.438 |
| O11 | -1.380 | -0.452 | 2.186 |
| H12 | -1.211 | 2.827 | -3.398 |
| H13 | -2.429 | 0.460 | -0.112 |
| H14 | -1.599 | 1.763 | 0.677 |
| H15 | 0.795 | 0.476 | -1.604 |
| H16 | 2.544 | -2.354 | 1.206 |
| H17 | 0.576 | -2.037 | 2.735 |

## CS(=O)(=O)c1nccc(Cc2ccccc2)n1

| atom | x (Å) | y (Å) | z (Å) |
| --- | --- | --- | --- |
| C1 | 0.255 | -2.144 | -4.205 |
| S2 | 1.233 | -1.662 | -2.821 |
| O3 | 1.204 | -2.715 | -1.853 |
| O4 | 2.481 | -1.151 | -3.297 |
| C5 | 0.319 | -0.279 | -2.124 |
| N6 | -0.774 | 0.120 | -2.753 |
| C7 | -1.406 | 1.150 | -2.172 |
| C8 | -0.947 | 1.733 | -1.006 |
| C9 | 0.222 | 1.221 | -0.440 |
| C10 | 0.783 | 1.735 | 0.852 |
| C11 | 0.280 | 0.906 | 2.014 |
| C12 | -0.580 | 1.458 | 2.959 |
| C13 | -1.060 | 0.687 | 4.015 |
| C14 | -0.683 | -0.645 | 4.129 |
| C15 | 0.175 | -1.204 | 3.187 |
| C16 | 0.654 | -0.434 | 2.133 |
| N17 | 0.865 | 0.201 | -1.016 |
| H18 | -0.734 | -2.430 | -3.867 |
| H19 | 0.786 | -2.998 | -4.623 |
| H20 | 0.210 | -1.328 | -4.917 |
| H21 | -2.302 | 1.503 | -2.663 |
| H22 | -1.475 | 2.555 | -0.547 |
| H23 | 0.495 | 2.776 | 0.993 |
| H24 | 1.870 | 1.679 | 0.795 |
| H25 | -0.873 | 2.497 | 2.875 |
| H26 | -1.726 | 1.127 | 4.743 |
| H27 | -1.053 | -1.245 | 4.948 |
| H28 | 0.472 | -2.239 | 3.269 |
| H29 | 1.310 | -0.872 | 1.393 |